## Computed bond strengths of C=COC(C=COC(C)=O)CCO (gas phase, 298.15 K, machine-learned potential, ±2 kJ/mol)

bond	radicals formed	bond dissociation enthalpy (kJ/mol)
C-H	[CH]=COC(C=COC(C)=O)CCO + hydrogen atom ([H])	477
C-H	C=COC([C]=COC(C)=O)CCO + hydrogen atom ([H])	474
C-H	C=COC(C=[C]OC(C)=O)CCO + hydrogen atom ([H])	468
C-H	C=[C]OC(C=COC(C)=O)CCO + hydrogen atom ([H])	461
O-H	C=COC(C=COC(C)=O)CC[O] + hydrogen atom ([H])	438
C-O	vinyl radical ([CH]=C) + CC(=O)OC=CC([O])CCO	425
C-H	C=COC([CH]CO)C=COC(C)=O + hydrogen atom ([H])	422
C-C	C=CO[CH]CCO + [CH]=COC(C)=O	422
C-O	[CH]=CC(CCO)OC=C + CC([O])=O	420
C-H	[CH2]C(=O)OC=CC(CCO)OC=C + hydrogen atom ([H])	417
C-H	C=COC(C=COC(C)=O)C[CH]O + hydrogen atom ([H])	401
C-O	[CH2]CC(C=COC(C)=O)OC=C + hydroxyl radical ([OH])	395
C-C	C=COC(C=CO[C]=O)CCO + methyl radical ([CH3])	395
C-C	[CH2]C(C=COC(C)=O)OC=C + [CH2]O	370
C-H	C=CO[C](C=COC(C)=O)CCO + hydrogen atom ([H])	350
C-C	C=CO[CH]C=COC(C)=O + [CH2]CO	314
C-O	C=COC(C=C[O])CCO + acetyl radical (C[C]=O)	313
C-O	C=C[O] + CC(=O)OC=C[CH]CCO	215